# Deprotonation enthalpies (computed, gas phase, 298.15 K, ±1.9 kJ/mol)

## C1NC2CNCC2CS1

ion formed: atom, deprotonation enthalpy (kJ/mol)
- C1NC2C[N-]CC2CS1: N, 1602.2

## C1NC2CNCC2O1

- C1[N-]C2CNCC2O1: N, 1572.1
- C1NC2C[N-]CC2O1: N, 1595.6

## C1NC2COC2O1

- C1[N-]C2COC2O1: N, 1572.9

## C1NC2COCC12

- C1[N-]C2COCC12: N, 1630.4

## C1NC2COCC2N1

- C1[N-]C2COCC2N1: N, 1597.2

## C1NC2COCC2O1

- C1[N-]C2COCC2O1: N, 1584.2

## C1NC2COSC2N1

- C1[N-]C2COSC2N1: N, 1570.9

## C1NC2CSC2O1

- C1[N-]C2CSC2O1: N, 1559.4